# Reaction enthalpies from bond strengths, calculated (isolated molecules, 298.15 K, bond dissociation enthalpies in kcal/mol, from a machine-learned potential, ±0.5 kcal/mol)

CSc1ccc(CN)o1 + hydrogen chloride, Cl -> NCc1ccc(Cl)o1 + methanethiol, CS: ΔH 9.6 kcal/mol
  broken: C-S in CSc1ccc(CN)o1 93.8, Cl-H in hydrogen chloride, Cl 103.0
  formed: C-Cl in NCc1ccc(Cl)o1 101.1, S-H in methanethiol, CS 86.1